**Reaction energies (calculated, gas phase, 298.15 K, machine-learned potential, ±0.03 eV)**

reaction: type | heat of reaction (eV)
- C(=CC1CC1)Cc1ccccc1 + chlorine, ClCl → ClC1(C=CCc2ccccc2)CC1 + hydrogen chloride, Cl: chlorination of a saturated carbon | -1.238
- C(=CC1CC1)Cc1ccccc1 + chlorine, ClCl → ClC1CC1C=CCc1ccccc1 + hydrogen chloride, Cl: chlorination of a saturated carbon | -1.198
- C(=CC1CC1)Cc1ccccc1 + hydrogen, [H][H] → c1ccc(CCCC2CC2)cc1: hydrogenation of the C=C bond | -1.194
- C(=CC1CC1)Cc1ccccc1 + hydrogen, [H][H] → CCCC=CCc1ccccc1: opening of the three-membered ring with hydrogen | -1.535
- C(=CC1CC1)Cc1ccccc1 + hydrogen chloride, Cl → ClC(Cc1ccccc1)CC1CC1: addition of hydrogen chloride to the C=C bond | -0.680
- C(=CC1CC1)Cc1ccccc1 + hydrogen, [H][H] → CC(C)C=CCc1ccccc1: opening of the three-membered ring with hydrogen | -1.596
- C(=CC1CC1)Cc1ccccc1 + water, O → OC(Cc1ccccc1)CC1CC1: addition of water to the C=C bond | -0.474
- C(=CC1CC1)Cc1ccccc1 + hydrogen bromide, Br → BrC(Cc1ccccc1)CC1CC1: addition of hydrogen bromide to the C=C bond | -0.764
- CCCN=CCO + hydrogen, [H][H] → CCCNCCO: hydrogenation of the C=N bond | -0.840
- CCCN=CCO + chlorine, ClCl → CCC(Cl)N=CCO + hydrogen chloride, Cl: chlorination of a saturated carbon | -1.421
- CCCN=CCO + chlorine, ClCl → CCCN=CC(O)Cl + hydrogen chloride, Cl: chlorination of a saturated carbon | -1.412
- CCCN=CCO → CCCN=CC=O + hydrogen, [H][H]: loss of hydrogen from the alcohol | 0.871
- CCCN=CCO + methane, C → CC=NCCC + methanol, CO: exchange of groups with methane | 0.305
- CN(C)C1COC(CN)C1 + chlorine, ClCl → CN(C)C1(Cl)COC(CN)C1 + hydrogen chloride, Cl: chlorination of a saturated carbon | -1.552
- CN(C)C1COC(CN)C1 + chlorine, ClCl → CN(C)C1CC(CN)OC1Cl + hydrogen chloride, Cl: chlorination of a saturated carbon | -1.449
- CN(C)C1COC(CN)C1 + methane, C → CC1CC(N(C)C)CO1 + methylamine, CN: exchange of groups with methane | 0.246
- NCc1cc(N)n[nH]1 + chlorine, ClCl → Nc1cc(C(N)Cl)[nH]n1 + hydrogen chloride, Cl: chlorination of a saturated carbon | -1.452
- NCc1cc(N)n[nH]1 + chlorine, ClCl → NCc1[nH]nc(N)c1Cl + hydrogen chloride, Cl: chlorination of the aromatic ring | -1.203
- NCc1cc(N)n[nH]1 + nitric acid, O[N+](=O)[O-] → NCc1[nH]nc(N)c1[N+](=O)[O-] + water, O: nitration of the aromatic ring with nitric acid | -1.490
- NCc1cc(N)n[nH]1 + methane, C → methylamine, CN + Cc1cc(N)n[nH]1: exchange of groups with methane | 0.218
- CSC(=O)CCC(=O)B(O)O + water, O → CSC(=O)CCC(O)(O)B(O)O: hydration of the carbonyl group | -0.198
- CSC(=O)CCC(=O)B(O)O + methylamine, CN → CN=C(CCC(=O)SC)B(O)O + water, O: imine formation with methylamine | -0.231
- CSC(=O)CCC(=O)B(O)O + chlorine, ClCl → O=C(CCC(=O)B(O)O)SCCl + hydrogen chloride, Cl: chlorination of a saturated carbon | -1.027
- CSC(=O)CCC(=O)B(O)O + hydroxylamine, NO → CSC(=O)CCC(=NO)B(O)O + water, O: oxime formation | -0.765
- CSC(=O)CCC(=O)B(O)O + methanol, CO → COC(O)(CCC(=O)SC)B(O)O: addition of methanol to the carbonyl group | -0.428
- CSC(=O)CCC(=O)B(O)O + hydrogen peroxide, OO → CS(=O)C(=O)CCC(=O)B(O)O + water, O: oxidation of the sulfur atom with hydrogen peroxide | -1.877
- CSC(=O)CCC(=O)B(O)O + methane, C → CCCC(=O)SC + O=CB(O)O: exchange of groups with methane | 0.483
- Cc1nc(C2CC2)co1 + hydrogen, [H][H] → Cc1nc(C(C)C)co1: opening of the three-membered ring with hydrogen | -1.688
- Cc1nc(C2CC2)co1 + hydrogen, [H][H] → CCCc1coc(C)n1: opening of the three-membered ring with hydrogen | -1.632
- Cc1nc(C2CC2)co1 + chlorine, ClCl → Cc1nc(C2(Cl)CC2)co1 + hydrogen chloride, Cl: chlorination of a saturated carbon | -1.354
- Cc1nc(C2CC2)co1 + nitric acid, O[N+](=O)[O-] → Cc1nc(C2CC2)c([N+](=O)[O-])o1 + water, O: nitration of the aromatic ring with nitric acid | -1.213
- Cc1nc(C2CC2)co1 + chlorine, ClCl → Cc1nc(C2CC2)c(Cl)o1 + hydrogen chloride, Cl: chlorination of the aromatic ring | -1.138
- Cc1nc(C2CC2)co1 + chlorine, ClCl → Cc1nc(C2CC2Cl)co1 + hydrogen chloride, Cl: chlorination of a saturated carbon | -1.330
- Cc1ccc(C=COP(=O)(O)O)cc1 + methane, C → C=COP(=O)(O)O + Cc1ccc(C)cc1: exchange of groups with methane | 0.281
- Cc1ccc(C=COP(=O)(O)O)cc1 + nitric acid, O[N+](=O)[O-] → Cc1ccc(C=COP(=O)(O)O)cc1[N+](=O)[O-] + water, O: nitration of the aromatic ring with nitric acid | -1.222
- Cc1ccc(C=COP(=O)(O)O)cc1 + bromine, BrBr → Cc1ccc(C(Br)C(Br)OP(=O)(O)O)cc1: addition of bromine to the C=C bond | -1.132
- Cc1ccc(C=COP(=O)(O)O)cc1 + water, O → Cc1ccc(C=CO)cc1 + phosphoric acid, O=P(O)(O)O: hydrolysis of the phosphate | -0.048
- Cc1ccc(C=COP(=O)(O)O)cc1 + chlorine, ClCl → Cc1ccc(C=COP(=O)(O)O)cc1Cl + hydrogen chloride, Cl: chlorination of the aromatic ring | -1.291
- Cc1ccc(C=COP(=O)(O)O)cc1 + water, O → Cc1ccc(C(O)COP(=O)(O)O)cc1: addition of water to the C=C bond | -0.490
- Cc1ccc(C=COP(=O)(O)O)cc1 + hydrogen chloride, Cl → Cc1ccc(C(Cl)COP(=O)(O)O)cc1: addition of hydrogen chloride to the C=C bond | -0.613
- Cc1ccc(C=COP(=O)(O)O)cc1 + water, O → Cc1ccc(CC(O)OP(=O)(O)O)cc1: addition of water to the C=C bond | -0.755
- CC(C)C1CCN(Cc2ccccc2)C1 + nitric acid, O[N+](=O)[O-] → CC(C)C1CCN(Cc2ccccc2[N+](=O)[O-])C1 + water, O: nitration of the aromatic ring with nitric acid | -1.250
- CC(C)C1CCN(Cc2ccccc2)C1 + chlorine, ClCl → CC(C)C1CCN(Cc2cccc(Cl)c2)C1 + hydrogen chloride, Cl: chlorination of the aromatic ring | -1.293
- CC(C)C1CCN(Cc2ccccc2)C1 + methane, C → CC1CCN(Cc2ccccc2)C1 + propane, CCC: exchange of groups with methane | 0.199
- CC(C)C1CCN(Cc2ccccc2)C1 + chlorine, ClCl → CC(CCl)C1CCN(Cc2ccccc2)C1 + hydrogen chloride, Cl: chlorination of a saturated carbon | -1.251
- CC(C)C1CCN(Cc2ccccc2)C1 + nitric acid, O[N+](=O)[O-] → CC(C)C1CCN(Cc2ccc([N+](=O)[O-])cc2)C1 + water, O: nitration of the aromatic ring with nitric acid | -1.354
- CC(C)C1CCN(Cc2ccccc2)C1 + methane, C → ethane, CC + CCC1CCN(Cc2ccccc2)C1: exchange of groups with methane | 0.190
- CC(C)C1CCN(Cc2ccccc2)C1 + chlorine, ClCl → CC(C)C1CCN(Cc2ccccc2)C1Cl + hydrogen chloride, Cl: chlorination of a saturated carbon | -1.640
- CC(C)C1CCN(Cc2ccccc2)C1 + chlorine, ClCl → CC(C)C1CCN(Cc2ccc(Cl)cc2)C1 + hydrogen chloride, Cl: chlorination of the aromatic ring | -1.286
- O=CCCCCCF + hydrogen, [H][H] → OCCCCCCF: hydrogenation of the C=O bond | -0.696
- O=CCCCCCF + methylamine, CN → CN=CCCCCCF + water, O: imine formation with methylamine | -0.168
- O=CCCCCCF + methanol, CO → COC(O)CCCCCF: addition of methanol to the carbonyl group | -0.465
- O=CCCCCCF + chlorine, ClCl → O=CCCC(Cl)CCF + hydrogen chloride, Cl: chlorination of a saturated carbon | -1.333
- O=CCCCCCF + hydrogen peroxide, OO → O=C(O)CCCCCF + water, O: oxidation of the C(=O)-H group with hydrogen peroxide | -3.810
- O=CCCCCCF + methane, C → CCCCCC=O + fluoromethane, CF: exchange of groups with methane | 0.269
- O=CCCCCCF + hydroxylamine, NO → ON=CCCCCCF + water, O: oxime formation | -0.540
- O=CCCCCCF + chlorine, ClCl → O=CC(Cl)CCCCF + hydrogen chloride, Cl: chlorination of a saturated carbon | -1.217
- C#CCOC(=O)C(O)F + hydrogen, [H][H] → C=CCOC(=O)C(O)F: hydrogenation of the C#C bond to C=C | -1.894
- C#CCOC(=O)C(O)F + water, O → hydroxymethylacetylene, C#CCO + O=C(O)C(O)F: hydrolysis of the C(=O)-O bond | 0.144
- C#CCOC(=O)C(O)F + chlorine, ClCl → C#CCOC(=O)C(O)(F)Cl + hydrogen chloride, Cl: chlorination of a saturated carbon | -1.212
- C#CCOC(=O)C(O)F + methane, C → propyne, C#CC + COC(=O)C(O)F: exchange of groups with methane | -0.025
- C#CCOC(=O)C(O)F + methane, C → C#CCOC(C)=O + OCF: exchange of groups with methane | 0.072
- C#CCOC(=O)C(O)F → C#CCOC(=O)C(=O)F + hydrogen, [H][H]: loss of hydrogen from the alcohol | 0.726
- C#CCOC(=O)C(O)F + chlorine, ClCl → C#CC(Cl)OC(=O)C(O)F + hydrogen chloride, Cl: chlorination of a saturated carbon | -1.098